Computed positions (Å), displacements from the relaxed shape (Å), forces (kcal/mol/Å, ±0.2) and work on the way back, half of force times distance (kcal/mol), distorted molecules. Atoms in the order of the SMILES, hydrogens last

COC([SiH3])(COC(F)(F)F)OC:

Positions:
C1 1.775 -2.243 -0.102
O2 0.777 -1.413 -0.687
C3 0.515 -0.212 0.042
Si4 1.956 0.875 0.430
C5 -0.535 0.476 -0.816
O6 -1.010 1.678 -0.233
C7 -1.940 2.298 -0.844
F8 -3.049 1.610 -1.021
F9 -1.556 2.726 -2.058
F10 -2.263 3.407 -0.142
O11 -0.088 -0.539 1.326
C12 -1.353 -1.206 1.315
H13 2.732 -1.791 -0.231
H14 1.583 -2.410 0.944
H15 1.731 -3.161 -0.686
H16 1.517 2.164 1.084
H17 2.855 0.143 1.420
H18 2.746 1.147 -0.779
H19 -0.035 0.726 -1.788
H20 -1.365 -0.181 -1.103
H21 -2.135 -0.526 1.053
H22 -1.294 -2.028 0.653
H23 -1.486 -1.544 2.303

Displacements:
C1 0.029 -0.012 0.023
O2 0.025 -0.022 0.002
C3 0.049 0.011 -0.013
Si4 -0.032 0.004 -0.044
C5 -0.018 -0.006 0.057
O6 -0.023 0.022 -0.033
C7 0.007 -0.028 0.002
F8 0.011 0.014 -0.014
F9 0.014 0.009 0.010
F10 -0.008 0.008 -0.001
O11 -0.010 -0.018 0.010
C12 -0.020 -0.012 0.008
H13 -0.009 0.006 0.009
H14 0.031 0.004 0.012
H15 0.028 0.006 -0.014
H16 -0.015 0.029 0.016
H17 -0.008 -0.011 0.004
H18 0.028 0.016 0.006
H19 -0.023 -0.029 0.009
H20 -0.014 0.000 0.000
H21 0.006 -0.015 0.010
H22 0.026 0.009 0.036
H23 0.005 0.011 -0.015

Forces:
C1 -14.9 -2.8 -16.6
O2 -4.6 19.9 4.6
C3 -62.3 -36.9 16.8
Si4 34.9 17.8 37.5
C5 14.7 -1.8 -58.4
O6 46.3 -34.4 49.7
C7 -32.2 65.1 -22.3
F8 -15.5 -14.8 -1.8
F9 -0.5 -0.8 -8.1
F10 4.3 -15.3 -4.6
O11 23.4 12.7 -5.6
C12 27.4 20.2 -10.5
H13 20.2 5.6 -0.4
H14 -2.8 -4.2 8.4
H15 1.7 -0.7 6.5
H16 2.1 -13.8 -9.5
H17 -11.3 8.6 -12.5
H18 -2.1 0.0 -4.4
H19 -8.2 -1.8 15.9
H20 4.3 -0.4 11.7
H21 -13.9 8.1 -5.3
H22 -5.7 -21.1 -17.2
H23 -5.3 -9.1 25.8

Work:
C1 0.4
O2 0.3
C3 1.8
Si4 1.3
C5 1.8
O6 1.7
C7 1.0
F8 0.2
F9 0.0
F10 0.1
O11 0.3
C12 0.4
H13 0.1
H14 0.0
H15 0.0
H16 0.3
H17 0.0
H18 0.0
H19 -0.2
H20 0.0
H21 0.1
H22 0.5
H23 0.3

Sum of the work: 10.6 kcal/mol. Energy above the relaxed shape: 10.4 kcal/mol

O=C(Cc1ccc(C(F)(F)F)cc1)C1CCC1:

Positions:
O1 -2.442 2.318 -0.185
C2 -1.687 1.621 0.455
C3 -2.115 0.247 0.953
C4 -1.189 -0.821 0.433
C5 -1.232 -1.172 -0.917
C6 -0.350 -2.108 -1.436
C7 0.593 -2.701 -0.602
C8 1.526 -3.741 -1.145
F9 2.708 -3.728 -0.519
F10 1.025 -4.978 -0.999
F11 1.761 -3.571 -2.449
C12 0.644 -2.368 0.746
C13 -0.254 -1.483 1.047
C14 -0.269 2.033 0.745
C15 0.111 3.517 0.586
C16 1.434 3.070 -0.074
C17 0.776 1.705 -0.365
H18 -3.138 0.080 0.621
H19 -2.096 0.255 2.043
H20 -1.959 -0.700 -1.566
H21 -0.383 -2.369 -2.484
H22 1.376 -2.834 1.390
H23 -0.204 -1.170 2.306
H24 0.062 1.620 1.699
H25 -0.558 3.989 -0.130
H26 0.164 4.120 1.489
H27 2.233 2.974 0.659
H28 1.795 3.645 -0.923
H29 0.296 1.699 -1.343
H30 1.365 0.800 -0.243

Displacements:
O1 0.000 0.000 0.000
C2 0.000 0.000 0.000
C3 0.000 0.000 0.000
C4 0.000 0.000 0.000
C5 0.000 0.000 0.000
C6 0.000 0.000 0.000
C7 0.000 0.000 0.000
C8 0.000 0.000 0.000
F9 0.000 0.000 0.000
F10 0.000 0.000 0.000
F11 0.000 0.000 0.000
C12 0.000 0.000 0.000
C13 -0.008 -0.052 -0.210
C14 0.000 0.000 0.000
C15 0.000 0.000 0.000
C16 0.000 0.000 0.000
C17 0.000 0.000 0.000
H18 0.000 0.000 0.000
H19 0.000 0.000 0.000
H20 0.000 0.000 0.000
H21 0.000 0.000 0.000
H22 0.000 0.000 0.000
H23 0.000 0.000 0.000
H24 0.000 0.000 0.000
H25 0.000 0.000 0.000
H26 0.000 0.000 0.000
H27 0.000 0.000 0.000
H28 0.000 0.000 0.000
H29 0.000 0.000 0.000
H30 0.000 0.000 0.000

Forces:
O1 -0.4 -0.6 0.6
C2 1.6 0.2 -0.7
C3 5.0 -3.5 4.7
C4 -62.7 30.5 -88.6
C5 -14.3 7.4 -17.8
C6 1.2 -0.9 -1.3
C7 12.2 -15.0 -13.3
C8 -1.6 -0.6 -3.5
F9 -0.4 0.4 0.6
F10 0.3 0.5 0.4
F11 1.0 -0.5 -0.8
C12 57.4 -70.7 -69.2
C13 7.4 67.9 262.5
C14 -0.3 0.3 0.4
C15 0.3 -0.4 0.0
C16 -0.5 0.4 -0.4
C17 -0.1 0.6 0.3
H18 1.2 -1.3 -0.5
H19 0.7 -0.3 1.2
H20 0.1 -0.9 -3.0
H21 -0.1 0.1 0.5
H22 -5.3 6.1 4.6
H23 -3.1 -18.5 -76.5
H24 0.0 -0.3 0.1
H25 0.0 0.1 -0.2
H26 0.0 -0.2 0.1
H27 0.1 -0.1 0.1
H28 0.0 -0.2 0.3
H29 -0.2 -0.2 -0.3
H30 0.3 -0.3 0.0

Work:
O1 0.0
C2 0.0
C3 0.0
C4 0.0
C5 0.0
C6 0.0
C7 0.0
C8 0.0
F9 0.0
F10 0.0
F11 0.0
C12 0.0
C13 29.4
C14 0.0
C15 0.0
C16 0.0
C17 0.0
H18 0.0
H19 0.0
H20 0.0
H21 0.0
H22 0.0
H23 0.0
H24 0.0
H25 0.0
H26 0.0
H27 0.0
H28 0.0
H29 0.0
H30 0.0

Sum of the work: 29.4 kcal/mol. Energy above the relaxed shape: 32.2 kcal/mol

C=CC[C@@H](O)/C=C/SC:

Positions:
C1 -1.507 -2.649 -1.279
C2 -1.166 -1.360 -1.578
C3 -1.853 -0.121 -1.185
C4 -1.416 0.630 0.104
O5 -1.458 -0.224 1.189
C6 0.003 1.054 -0.216
C7 1.083 0.796 0.596
S8 2.750 1.350 0.213
C9 3.446 1.403 1.790
H10 -2.585 -2.737 -0.868
H11 -1.000 -3.433 -1.562
H12 -0.164 -1.199 -1.941
H13 -3.000 -0.430 -1.102
H14 -1.891 0.558 -1.980
H15 -1.985 1.510 0.206
H16 -1.140 -1.149 0.967
H17 0.231 1.722 -0.965
H18 0.983 0.156 1.431
H19 2.935 2.134 2.444
H20 3.248 0.349 2.347
H21 4.420 1.535 1.759

Displacements:
C1 0.064 -0.073 0.041
C2 -0.050 -0.018 -0.038
C3 0.045 -0.017 0.047
C4 -0.057 0.031 0.078
O5 0.001 0.024 0.037
C6 -0.032 -0.063 -0.022
C7 0.000 0.025 0.043
S8 0.028 0.092 0.031
C9 0.050 0.055 -0.061
H10 -0.013 0.006 0.075
H11 -0.035 0.013 -0.034
H12 -0.056 0.009 -0.026
H13 -0.056 -0.073 -0.045
H14 -0.039 -0.039 0.088
H15 0.028 0.064 -0.036
H16 0.014 -0.028 0.088
H17 0.063 -0.081 0.060
H18 0.027 0.046 0.027
H19 0.001 -0.020 0.028
H20 -0.007 -0.052 -0.021
H21 -0.041 -0.006 0.007

Forces:
C1 -119.3 140.0 34.3
C2 36.1 -36.5 24.6
C3 -104.3 -27.3 23.8
C4 59.1 -58.3 -59.2
O5 -2.1 -30.5 24.7
C6 46.0 -14.9 81.4
C7 -16.3 15.3 -42.9
S8 -33.6 -6.8 -38.3
C9 -123.2 -68.1 83.0
H10 44.8 -8.5 -12.5
H11 61.6 -91.8 -29.3
H12 6.7 -1.9 -10.1
H13 46.5 16.0 6.4
H14 7.9 26.8 -30.5
H15 -25.1 16.5 15.2
H16 -12.9 43.4 -2.6
H17 -4.0 31.3 -45.3
H18 0.2 -11.1 20.9
H19 11.9 -3.1 -8.9
H20 13.7 51.1 -28.3
H21 106.2 18.5 -6.6

Work:
C1 8.2
C2 1.0
C3 1.6
C4 4.9
O5 -0.1
C6 1.2
C7 0.7
S8 1.4
C9 7.5
H10 0.8
H11 1.2
H12 0.1
H13 2.0
H14 2.0
H15 0.1
H16 0.8
H17 2.8
H18 0.0
H19 0.1
H20 1.1
H21 2.3

Sum of the work: 39.5 kcal/mol. Energy above the relaxed shape: 39.8 kcal/mol

C#C/C=C\S:

Positions:
C1 -0.195 1.010 1.811
C2 -0.469 0.265 0.919
C3 -0.608 -0.785 -0.037
C4 0.121 -0.825 -1.148
S5 1.429 0.298 -1.767
H6 -0.200 1.814 2.675
H7 -1.404 -1.424 0.053
H8 -0.038 -1.327 -2.007
H9 1.275 0.981 -0.489

Displacements:
C1 0.057 -0.010 -0.025
C2 -0.036 0.050 -0.034
C3 0.017 -0.065 0.062
C4 0.005 -0.097 0.073
S5 0.011 -0.051 -0.142
H6 -0.095 0.092 0.056
H7 0.003 0.033 0.038
H8 0.042 0.138 -0.020
H9 -0.090 -0.083 0.004

Forces:
C1 -2.2 86.8 89.3
C2 3.9 -44.2 -24.2
C3 29.6 46.7 -5.5
C4 47.5 62.7 -3.3
S5 -32.9 10.9 85.3
H6 5.1 -52.7 -57.7
H7 -39.5 -35.3 7.1
H8 -28.8 -64.1 -44.6
H9 17.3 -10.9 -46.4

Work:
C1 1.6
C2 0.8
C3 1.4
C4 3.0
S5 6.5
H6 4.3
H7 0.5
H8 4.6
H9 0.4

Sum of the work: 23.2 kcal/mol. Energy above the relaxed shape: 24.6 kcal/mol

N/N=C\c1ccncc1:

Positions:
N1 -0.271 1.095 -2.426
N2 -1.155 0.005 -2.430
C3 -1.214 -0.595 -1.175
C4 -0.321 -0.187 -0.042
C5 -0.117 -1.295 0.829
C6 0.678 -1.083 1.985
N7 1.131 -0.040 2.475
C8 0.748 0.980 1.629
C9 0.026 1.068 0.461
H10 0.600 1.166 -1.954
H11 -0.072 1.329 -3.334
H12 -1.969 -1.235 -1.157
H13 -0.382 -2.387 0.514
H14 0.946 -2.066 2.521
H15 1.060 2.029 2.119
H16 -0.267 1.678 -0.015

Displacements:
N1 -0.062 -0.044 0.035
N2 -0.072 -0.083 -0.106
C3 -0.065 -0.062 0.028
C4 0.043 0.127 -0.068
C5 -0.087 0.121 0.014
C6 -0.020 0.142 0.005
N7 0.037 -0.013 0.055
C8 -0.001 -0.046 -0.048
C9 -0.012 0.126 -0.024
H10 -0.036 0.104 -0.048
H11 -0.073 0.077 0.105
H12 -0.107 0.113 0.025
H13 -0.053 0.025 -0.004
H14 -0.030 0.005 -0.074
H15 0.001 0.036 0.067
H16 -0.043 -0.164 0.036

Forces:
N1 -37.1 -6.6 2.5
N2 27.0 -15.5 112.0
C3 85.7 136.9 -105.4
C4 -55.3 -95.5 24.4
C5 19.7 -10.1 -26.6
C6 -36.1 -200.2 -15.9
N7 10.1 117.7 -25.1
C8 35.1 135.6 71.4
C9 153.5 -379.6 235.1
H10 11.2 -21.5 28.9
H11 2.2 14.7 -60.5
H12 -62.1 -71.5 17.9
H13 9.6 52.9 16.4
H14 -10.9 33.1 -12.0
H15 -15.6 -51.6 -30.2
H16 -137.0 361.0 -232.9

Work:
N1 -1.3
N2 6.3
C3 8.5
C4 8.1
C5 1.7
C6 13.9
N7 1.3
C8 4.8
C9 27.7
H10 2.0
H11 2.7
H12 0.5
H13 -0.4
H14 -0.7
H15 1.9
H16 30.8

Sum of the work: 107.8 kcal/mol. Energy above the relaxed shape: 98.5 kcal/mol